**Calculated electron affinities of radicals (isolated molecules, 298.15 K, from a machine-learned potential, ±3 kJ/mol)**

radical: anion, electron affinity (kJ/mol)
N#C[C]1CCN(N)C(=O)C1: N#C[C-]1CCN(N)C(=O)C1, 171
N#CC1CCN([NH])C(=O)C1: N#CC1CCN([NH-])C(=O)C1, 115
N#CC1[CH]C(=O)N(N)CC1: N#CC1[CH-]C(=O)N(N)CC1, 210
[CH2]C(=O)CNS(=O)(=O)c1cccc(NC(C)=O)c1: [CH2-]C(=O)CNS(=O)(=O)c1cccc(NC(C)=O)c1, 293
CC(=O)[CH]NS(=O)(=O)c1cccc(NC(C)=O)c1: CC(=O)[CH-]NS(=O)(=O)c1cccc(NC(C)=O)c1, 256
CC(=O)C[N]S(=O)(=O)c1cccc(NC(C)=O)c1: CC(=O)C[N-]S(=O)(=O)c1cccc(NC(C)=O)c1, 358
CC(=O)CNS(=O)(=O)c1cccc([N]C(C)=O)c1: CC(=O)CNS(=O)(=O)c1cccc([N-]C(C)=O)c1, 321
[CH2]C(=O)Nc1cccc(S(=O)(=O)NCC(C)=O)c1: [CH2-]C(=O)Nc1cccc(S(=O)(=O)NCC(C)=O)c1, 247